# Enthalpies of isomers of C11H16N6, calculated (isolated molecules, 298.15 K, ±0.012 eV)

isomer: enthalpy above the lowest of these (eV)
C[C@@H](c1ncn[nH]1)[C@@H]1CNCCc2c[nH]nc21: 0.020
C[C@@H](c1ncn[nH]1)[C@H]1CNCCc2c[nH]nc21: 0.000